## Calculated acidities (isolated molecules, 298.15 K, ±2 kJ/mol)

### CS(=O)(=O)c1coc(S(C)(=O)=O)n1

{"ion_formed": "[CH2-]S(=O)(=O)c1nc(S(C)(=O)=O)co1", "atom": "C", "deprotonation_enthalpy_kj_per_mol": 1447.2}
{"ion_formed": "[CH2-]S(=O)(=O)c1coc(S(C)(=O)=O)n1", "atom": "C", "deprotonation_enthalpy_kj_per_mol": 1471.6}

### CS(=O)(=O)c1coc(S)n1

{"ion_formed": "CS(=O)(=O)c1coc([S-])n1", "atom": "S", "deprotonation_enthalpy_kj_per_mol": 1328.7}
{"ion_formed": "[CH2-]S(=O)(=O)c1coc(S)n1", "atom": "C", "deprotonation_enthalpy_kj_per_mol": 1503.9}

### CS(=O)(=O)c1nc(C#N)co1

{"ion_formed": "[CH2-]S(=O)(=O)c1nc(C#N)co1", "atom": "C", "deprotonation_enthalpy_kj_per_mol": 1448.6}

### CS(=O)(=O)c1nc(C(=O)O)co1

{"ion_formed": "CS(=O)(=O)c1nc(C(=O)[O-])co1", "atom": "O", "deprotonation_enthalpy_kj_per_mol": 1377.3}
{"ion_formed": "[CH2-]S(=O)(=O)c1nc(C(=O)O)co1", "atom": "C", "deprotonation_enthalpy_kj_per_mol": 1443.7}

### CS(=O)(=O)c1nc(C(N)=O)co1

{"ion_formed": "CS(=O)(=O)c1nc(C([NH-])=O)co1", "atom": "N", "deprotonation_enthalpy_kj_per_mol": 1457.2}
{"ion_formed": "[CH2-]S(=O)(=O)c1nc(C(N)=O)co1", "atom": "C", "deprotonation_enthalpy_kj_per_mol": 1459.2}

### CS(=O)(=O)c1nc(C2CC2)co1

{"ion_formed": "[CH2-]S(=O)(=O)c1nc(C2CC2)co1", "atom": "C", "deprotonation_enthalpy_kj_per_mol": 1491.6}

### CS(=O)(=O)c1nc(CN)co1

{"ion_formed": "[CH2-]S(=O)(=O)c1nc(CN)co1", "atom": "C", "deprotonation_enthalpy_kj_per_mol": 1485.8}
{"ion_formed": "CS(=O)(=O)c1nc(C[NH-])co1", "atom": "N", "deprotonation_enthalpy_kj_per_mol": 1590.4}